Deprotonation enthalpies, computed (isolated molecules, 298.15 K, machine-learned potential, ±0.02 eV):

C=CC(F)NC=CCF:

| ion formed | atom | deprotonation enthalpy (eV) |
| --- | --- | --- |
| C=CC(F)[N-]C=CCF | N | 15.291 |

C=CC(N)NC=CCl:

| ion formed | atom | deprotonation enthalpy (eV) |
| --- | --- | --- |
| C=CC(N)[N-]C=CCl | N | 15.601 |
| C=CC([NH-])NC=CCl | N | 16.327 |

C=CC(S)NC=CCO:

| ion formed | atom | deprotonation enthalpy (eV) |
| --- | --- | --- |
| C=CC([S-])NC=CCO | S | 14.669 |

C=CCNC=CB(O)O:

| ion formed | atom | deprotonation enthalpy (eV) |
| --- | --- | --- |
| C=CCNC=CB([O-])O | O | 15.448 |
| C=CC[N-]C=CB(O)O | N | 15.459 |

C=CCNC=CBr:

| ion formed | atom | deprotonation enthalpy (eV) |
| --- | --- | --- |
| C=CC[N-]C=CBr | N | 15.621 |

C=CCNC=CC:

| ion formed | atom | deprotonation enthalpy (eV) |
| --- | --- | --- |
| C=CC[N-]C=CC | N | 16.026 |

C=CCNC=CC#CC:

| ion formed | atom | deprotonation enthalpy (eV) |
| --- | --- | --- |
| C=CC[N-]C=CC#CC | N | 15.609 |

C=CCNC=CC(=C)C:

| ion formed | atom | deprotonation enthalpy (eV) |
| --- | --- | --- |
| C=CC[N-]C=CC(=C)C | N | 15.560 |